**Conformers of CC(=O)OC1=NCCO1 (computed, isolated molecules, atoms numbered as in the SMILES, hydrogens last, from a machine-learned potential, ±0.004 eV)**

conformer: shape | ΔE (eV)
1: C1-C2-O4-C5 -178°; C2-O4-C5-N6 -106° | 0.000
2: C1-C2-O4-C5 -31°; C2-O4-C5-N6 -25° | 0.103
3: C1-C2-O4-C5 8°; C2-O4-C5-N6 -105° | 0.161